# Tautomers (calculated, gas phase, 298.15 K, from a machine-learned potential, ±0.4 kcal/mol)

tautomer A: tautomer B, ΔH (A to B) (kcal/mol), ΔG (A to B) (kcal/mol), B at equilibrium (%)
- COC(=O)C1CCC1c1ccccc1: COC(O)=C1CCC1c1ccccc1, 28.5, 27.9, <1
- CS(=O)C1CCC1C(N)=O: CS(=O)C1CCC1=C(N)O, 19.8, 20.2, <1
- CS(=O)C1CCC1C(N)=O: CS(=O)C1CCC1C(=N)O, 13.0, 13.8, <1
- Cc1ccc(C2CCC2C=O)cc1: Cc1ccc(C2CCC2=CO)cc1, 8.4, 8.8, <1
- NC(=O)C1CCC1C=O: NC(=O)C1CCC1=CO, 7.2, 7.6, <1
- NC(=O)C1CCC1C=O: NC(O)=C1CCC1=CO, 28.5, 28.5, <1
- NC(=O)C1CCC1C=O: NC(O)=C1CCC1C=O, 23.0, 23.1, <1
- NC(=O)C1CCC1C=O: N=C(O)C1CCC1C=O, 12.8, 13.5, <1
- NC(=O)C1CCC1N: NC(O)=C1CCC1N, 22.9, 23.0, <1
- NC(=O)C1CCC1N: N=C(O)C1CCC1N, 13.3, 13.4, <1
- NC(=O)C1CCC1c1cccs1: N=C(O)C1CCC1c1cccs1, 12.1, 12.5, <1
- NC(=O)C1CCC1c1cccs1: NC(O)=C1CCC1c1cccs1, 24.3, 24.0, <1